Conformers of C#C[C@]1(C(F)F)CCCSCC1, calculated (isolated molecules, atoms numbered as in the SMILES, hydrogens last, ±0.1 kcal/mol):

| conformer | shape | energy above the lowest (kcal/mol) |
| --- | --- | --- |
| 1 | C2-C3-C4-F5 -177° | 0.00 |
| 2 | C2-C3-C4-F5 66° | 0.87 |
| 3 | C2-C3-C4-F5 178° | 1.02 |
| 4 | C2-C3-C4-F5 -56° | 1.45 |
| 5 | C2-C3-C4-F5 -59° | 2.29 |